## Conformers, computed (isolated molecules, atoms numbered as in the SMILES, hydrogens last, machine-learned potential, ±0.004 eV)

### NC(=O)[C@@]12CCN[C@@H]1CCS[C@H](C(F)F)CC2

conformer: shape | energy above the lowest (eV)
- 1: H18-N1-C2-O3 -176°; N1-C2-C4-C5 -74°; S11-C12-C13-F14 174°; hydrogen bond N1-H···N7 2.02 Å | 0.000
- 2: H18-N1-C2-O3 -164°; N1-C2-C4-C5 -92°; S11-C12-C13-F14 166°; hydrogen bond N1-H···N7 1.97 Å | 0.039
- 3: H18-N1-C2-O3 -166°; N1-C2-C4-C5 -90°; S11-C12-C13-F14 60°; hydrogen bond N1-H···N7 1.97 Å | 0.100
- 4: H18-N1-C2-O3 -163°; N1-C2-C4-C5 -88°; S11-C12-C13-F14 -72°; hydrogen bond N1-H···N7 1.95 Å | 0.132

### NC(=O)[C@@]12CCN[C@H]1CCS[C@@H](C(F)F)CC2

- 1: H18-N1-C2-O3 -174°; N1-C2-C4-C5 -72°; S11-C12-C13-F14 -170°; hydrogen bond N1-H···N7 2.07 Å | 0.000
- 2: H18-N1-C2-O3 -177°; N1-C2-C4-C5 -69°; S11-C12-C13-F14 -61°; hydrogen bond N1-H···N7 2.08 Å | 0.042
- 3: H18-N1-C2-O3 -5°; N1-C2-C4-C5 -74°; S11-C12-C13-F14 -61°; hydrogen bond N1-H···N7 2.24 Å | 0.093
- 4: H18-N1-C2-O3 -7°; N1-C2-C4-C5 154°; S11-C12-C13-F14 -176° | 0.192
- 5: H18-N1-C2-O3 -179°; N1-C2-C4-C5 113°; S11-C12-C13-F14 66° | 0.216

### NC(=O)[C@@]12CCN[C@H]1CCS[C@H](C(F)F)CC2

- 1: H18-N1-C2-O3 4°; N1-C2-C4-C5 -64°; S11-C12-C13-F14 61°; hydrogen bond N1-H···N7 2.03 Å | 0.000
- 2: H18-N1-C2-O3 -1°; N1-C2-C4-C5 76°; S11-C12-C13-F14 -66° | 0.105
- 3: H18-N1-C2-O3 163°; N1-C2-C4-C5 134°; S11-C12-C13-F14 169°; hydrogen bond N7-H···O3 2.18 Å | 0.143
- 4: H18-N1-C2-O3 9°; N1-C2-C4-C5 78°; S11-C12-C13-F14 -58° | 0.158
- 5: H18-N1-C2-O3 180°; N1-C2-C4-C5 -67°; S11-C12-C13-F14 55°; hydrogen bond N1-H···N7 2.10 Å | 0.177

### COC(Cc1ccc(C#N)cc1)(OC)C(C)=O

- 1: C1-O2-C3-C4 -173°; O2-C3-C4-C5 174°; C3-C4-C5-C6 82°; O2-C3-O13-C14 52°; O2-C3-C15-C16 134° | 0.000
- 2: C1-O2-C3-C4 59°; O2-C3-C4-C5 162°; C3-C4-C5-C6 -109°; O2-C3-O13-C14 -58°; O2-C3-C15-C16 -41° | 0.051
- 3: C1-O2-C3-C4 -73°; O2-C3-C4-C5 -56°; C3-C4-C5-C6 84°; O2-C3-O13-C14 -173°; O2-C3-C15-C16 -27° | 0.094
- 4: C1-O2-C3-C4 54°; O2-C3-C4-C5 66°; C3-C4-C5-C6 155°; O2-C3-O13-C14 -56°; O2-C3-C15-C16 180° | 0.114

### CCC(OC)(OC)c1ccc(F)cc1

- 1: C1-C2-C3-O4 -177°; C2-C3-O4-C5 179°; C2-C3-O6-C7 -57°; C2-C3-C8-C9 68° | 0.000
- 2: C1-C2-C3-O4 63°; C2-C3-O4-C5 172°; C2-C3-O6-C7 -55°; C2-C3-C8-C9 89° | 0.062
- 3: C1-C2-C3-O4 65°; C2-C3-O4-C5 174°; C2-C3-O6-C7 -56°; C2-C3-C8-C9 86° | 0.065
- 4: C1-C2-C3-O4 -35°; C2-C3-O4-C5 178°; C2-C3-O6-C7 -57°; C2-C3-C8-C9 75° | 0.161

### COC/C=N/OC(=O)CCOC

- 1: C1-O2-C3-C4 -74°; O2-C3-C4-N5 119°; C4-N5-O6-C7 161°; N5-O6-C7-O8 -7°; O6-C7-C9-C10 140° | 0.000
- 2: C1-O2-C3-C4 -74°; O2-C3-C4-N5 120°; C4-N5-O6-C7 176°; N5-O6-C7-O8 -2°; O6-C7-C9-C10 178° | 0.009
- 3: C1-O2-C3-C4 -180°; O2-C3-C4-N5 129°; C4-N5-O6-C7 -170°; N5-O6-C7-O8 4°; O6-C7-C9-C10 -138° | 0.018
- 4: C1-O2-C3-C4 179°; O2-C3-C4-N5 129°; C4-N5-O6-C7 176°; N5-O6-C7-O8 -1°; O6-C7-C9-C10 178° | 0.024
- 5: C1-O2-C3-C4 178°; O2-C3-C4-N5 127°; C4-N5-O6-C7 178°; N5-O6-C7-O8 -177°; O6-C7-C9-C10 170° | 0.047